# Computed enthalpies of homolysis of CC(C)CN=CCC1CC1 (gas phase, 298.15 K, machine-learned potential, ±2 kJ/mol)

bond	radicals formed	enthalpy of homolysis (kJ/mol)
C-H	CC(C)CN=CCC1[CH]C1 + hydrogen atom, [H]	456
C-H	CC(C)CN=CC[C]1CC1 + hydrogen atom, [H]	446
C-H	[CH2]C(C)CN=CCC1CC1 + hydrogen atom, [H]	426
C-H	C[C](C)CN=CCC1CC1 + hydrogen atom, [H]	406
C-H	CC(C)CN=[C]CC1CC1 + hydrogen atom, [H]	404
C-C	methyl radical, [CH3] + C[CH]CN=CCC1CC1	374
C-H	CC(C)[CH]N=CCC1CC1 + hydrogen atom, [H]	364
C-C	[CH2]C=NCC(C)C + [CH]1CC1	363
C-C	[CH]=NCC(C)C + [CH2]C1CC1	363
C-H	CC(C)CN=C[CH]C1CC1 + hydrogen atom, [H]	353
C-C	isopropyl radical, C[CH]C + [CH2]N=CCC1CC1	322
C-N	[CH2]C(C)C + [N]=CCC1CC1	315